Reaction energies (calculated, gas phase, 298.15 K, from a machine-learned potential, ±0.03 eV)

reaction	type	reaction enthalpy (eV)
C=CC=C(O)CC1CC1 + C=CC=C (1,3-butadiene) → OC(=CC1CC=CCC1)CC1CC1	Diels-Alder reaction with 1,3-butadiene	-1.519
C=CC=C(O)CC1CC1 + ClCl (chlorine) → C=CC=C(O)CC1CC1Cl + Cl (hydrogen chloride)	chlorination of a saturated carbon	-1.228
C=CCC(=C)O + O (water) → C=CCC(C)(O)O	addition of water to the C=C bond	-0.808
C=CCC(=C)O + [H][H] (hydrogen) → C=CCC(C)O	hydrogenation of the C=C bond	-1.164
C=CCCC(=C)O + ClCl (chlorine) → C=CC(Cl)CC(=C)O + Cl (hydrogen chloride)	chlorination of a saturated carbon	-1.320
C=CCCC(=C)O + BrBr (bromine) → C=C(O)CCC(Br)CBr	addition of bromine to the C=C bond	-1.291
CC(=O)C=C(O)CCF + [H][H] (hydrogen) → CC(O)C=C(O)CCF	hydrogenation of the C=O bond	-0.152
CC(=O)C=C(O)CCF + CN (methylamine) → CN=C(C)C=C(O)CCF + O (water)	imine formation with methylamine	-0.047
CC(=O)C=C(O)CCN + Br (hydrogen bromide) → CC(=O)CC(O)(Br)CCN	addition of hydrogen bromide to the C=C bond	-0.359
CC(=O)C=C(O)CCN + C=CC=C (1,3-butadiene) → CC(=O)C1CC=CCC1(O)CCN	Diels-Alder reaction with 1,3-butadiene	-1.116
CC(=O)CC=C(C)O + O (water) → CC(=O)CC(O)C(C)O	addition of water to the C=C bond	-0.287
CC(=O)CC=C(C)O + ClCl (chlorine) → CC(O)=CCC(=O)CCl + Cl (hydrogen chloride)	chlorination of a saturated carbon	-1.042